Heats of reaction, computed (isolated molecules, 298.15 K, ±3 kJ/mol)

reaction: type; heat of reaction (kJ/mol); ΔG (kJ/mol); log10 K
CC=O (acetaldehyde) + COC(=O)C(O)S → O=CCOC(=O)C(O)S + C (methane): reverse of the exchange of groups with methane; -5.8; 5.3; -0.9
O=C(O)COC(=O)C(O)S + O (water) → O=CCOC(=O)C(O)S + OO (hydrogen peroxide): reverse of the oxidation of the C(=O)-H group with hydrogen peroxide; 369.2; 364.0; -63.8
CCO (ethanol) + NCOP(=O)(O)O → NC(CO)OP(=O)(O)O + C (methane): reverse of the exchange of groups with methane; -51.8; -36.2; 6.3
NC(OP(=O)(O)O)C(O)Cl + Cl (hydrogen chloride) → NC(CO)OP(=O)(O)O + ClCl (chlorine): reverse of the chlorination of a saturated carbon; 126.3; 129.7; -22.7
CC(N)O + COP(=O)(O)O (methyl phosphate) → NC(O)COP(=O)(O)O + C (methane): reverse of the exchange of groups with methane; -42.9; -24.6; 4.3
NC(=O)COP(=O)(O)O + [H][H] (hydrogen) → NC(O)COP(=O)(O)O: reverse of the loss of hydrogen from the alcohol; -18.0; 21.2; -3.7